Electron affinities of radicals, computed (gas phase, 298.15 K, machine-learned potential, ±0.6 kcal/mol)

radical	anion	electron affinity (kcal/mol)
NCC(CB([O])O)c1ccc(N)cc1	NCC(CB([O-])O)c1ccc(N)cc1	65.6
[NH]c1ccc(C(CN)CB(O)O)cc1	[NH-]c1ccc(C(CN)CB(O)O)cc1	46.6